Electron affinities of radicals, computed (gas phase, 298.15 K, from a machine-learned potential, ±2 kJ/mol):

radical	anion	electron affinity (kJ/mol)
O=C([CH]C1CC1)OCO	O=C([CH-]C1CC1)OCO	179
[NH]S(=O)(=O)C1CSCO1	[NH-]S(=O)(=O)C1CSCO1	355
NS(=O)(=O)[C]1CSCO1	NS(=O)(=O)[C-]1CSCO1	203
CCCC=C[CH]C(=O)O	CCCC=C[CH-]C(=O)O	176
CCCC=CCC([O])=O	CCCC=CCC(=O)[O-]	332
CCCOC(=O)[C](N)S(C)(=O)=O	CCCOC(=O)[C-](N)S(C)(=O)=O	204
[CH2]S(=O)(=O)C(N)C(=O)OCCC	[CH2-]S(=O)(=O)C(N)C(=O)OCCC	249
[O]CC1CS1	[O-]CC1CS1	216
[C]#CCOC(=O)C(N)S(C)(=O)=O	[C-]#CCOC(=O)C(N)S(C)(=O)=O	369
C#CCOC(=O)[C](N)S(C)(=O)=O	C#CCOC(=O)[C-](N)S(C)(=O)=O	210
C#CCOC(=O)C(N)S([CH2])(=O)=O	C#CCOC(=O)C(N)S([CH2-])(=O)=O	257